**Vibrations, calculated (gas phase, harmonic)**

CC(=O)N[C@@H]1C[C@@H](Br)CCC1=O, C8H12BrNO2:

Frequencies (harmonic, cm-1): 45, 56, 64, 87, 94, 145, 172, 254, 298, 318, 329, 371, 440, 478, 517, 532, 586, 614, 648, 666, 745, 796, 848, 887, 937, 972, 992, 1014, 1051, 1061, 1082, 1101, 1149, 1153, 1196, 1206, 1250, 1268, 1272, 1320, 1346, 1350, 1364, 1383, 1399, 1414, 1477, 1480, 1483, 1494, 1496, 1541, 1740, 1772, 3022, 3029, 3037, 3052, 3058, 3109, 3121, 3125, 3130, 3140, 3154, 3608
Zero-point energy: 5.352 eV
Entropy at 298.15 K (vibrations below 60 cm^-1 counted as 60): 473.3 J/(mol K)
Rotational constants (GHz): 1.006, 0.441, 0.335

CC(=O)N[C@@H]1C[C@H](Br)CCC1=O, C8H12BrNO2:

Frequencies (harmonic, cm-1): 30, 55, 71, 87, 96, 168, 188, 200, 254, 273, 320, 383, 434, 442, 494, 509, 587, 636, 646, 685, 753, 800, 851, 906, 940, 982, 999, 1015, 1050, 1062, 1089, 1110, 1135, 1165, 1205, 1206, 1248, 1273, 1279, 1301, 1341, 1348, 1368, 1386, 1396, 1413, 1478, 1480, 1493, 1494, 1509, 1540, 1740, 1776, 3019, 3039, 3051, 3053, 3060, 3088, 3115, 3129, 3131, 3141, 3157, 3610
Zero-point energy: 5.349 eV
Entropy at 298.15 K (vibrations below 60 cm^-1 counted as 60): 476.6 J/(mol K)
Rotational constants (GHz): 1.024, 0.355, 0.278